Calculated reaction thermochemistry (gas phase, 298.15 K, from a machine-learned potential, ±0.019 eV):

reaction	type	reaction enthalpy (eV)
C[Si](C)(C)C(=O)O + O = C[Si](C)(C)C=O + OO	reverse of the oxidation of the C(=O)-H group with hydrogen peroxide	4.026
C[Si](C)(C)C(O)C#N = C[Si](C)(C)C=O + C#N	reverse of the addition of hydrogen cyanide to the carbonyl group	0.930
C[Si](C)(C)C=NO + O = C[Si](C)(C)C=O + NO	reverse of the oxime formation	0.931
C[Si](C)(C=O)CCl + Cl = C[Si](C)(C)C=O + ClCl	reverse of the chlorination of a saturated carbon	1.092
COC(O)C#N = N#CC=O + CO	reverse of the addition of methanol to the carbonyl group	0.635
C#N + CC=O = N#CC=O + C	reverse of the exchange of groups with methane	0.127
N#CCO = N#CC=O + [H][H]	reverse of the hydrogenation of the C=O bond	1.045
N#CC=NO + O = N#CC=O + NO	reverse of the oxime formation	0.791
OCC(F)F = O=CC(F)F + [H][H]	reverse of the hydrogenation of the C=O bond	1.083
OC(O)C(F)F = O=CC(F)F + O	reverse of the hydration of the carbonyl group	0.529
N#CC(O)C(F)F = O=CC(F)F + C#N	reverse of the addition of hydrogen cyanide to the carbonyl group	0.705
ON=CC(F)F + O = O=CC(F)F + NO	reverse of the oxime formation	0.728
C=O + CCC(=O)O = O=CCC(=O)O + C	reverse of the exchange of groups with methane	-0.318
CNC(=O)CC=O + O = O=CCC(=O)O + CN	reverse of the condensation of the acid with methylamine	0.397
O=C(O)CC(=O)O + O = O=CCC(=O)O + OO	reverse of the oxidation of the C(=O)-H group with hydrogen peroxide	3.816
O=C(O)CCO = O=CCC(=O)O + [H][H]	reverse of the hydrogenation of the C=O bond	0.933
O=CC(F)Cl + Cl = O=CCF + ClCl	reverse of the chlorination of a saturated carbon	1.216
CC=O + CF = O=CCF + C	reverse of the exchange of groups with methane	-0.061
OCCF = O=CCF + [H][H]	reverse of the hydrogenation of the C=O bond	0.919
C=O + CCF = O=CCF + C	reverse of the exchange of groups with methane	-0.258
O=C(O)F + O = O=CF + OO	reverse of the oxidation of the C(=O)-H group with hydrogen peroxide	3.493
COC=O + O = O=CO + CO	reverse of the esterification with methanol	0.219
O=C(O)O + O = O=CO + OO	reverse of the oxidation of the C(=O)-H group with hydrogen peroxide	3.530
CNC=O + O = O=CO + CN	reverse of the condensation of the acid with methylamine	0.314